# Calculated conformers (gas phase, atoms numbered as in the SMILES, hydrogens last, ±0.4 kJ/mol)

## C[Si](C)(C)/C(=N\O)[C@@](CF)(CCl)c1ncncn1

conformer  shape                                                                                            ΔE (kJ/mol)
1          C1-Si2-C5-N6 56°; C5-N6-O7-H28 179°; Si2-C5-C8-C9 170°; C5-C8-C9-F10 -176°; C5-C8-C11-Cl12 -57°  0.00
2          C1-Si2-C5-N6 -57°; C5-N6-O7-H28 -179°; Si2-C5-C8-C9 70°; C5-C8-C9-F10 60°; C5-C8-C11-Cl12 175°   0.78
3          C1-Si2-C5-N6 63°; C5-N6-O7-H28 -179°; Si2-C5-C8-C9 150°; C5-C8-C9-F10 -175°; C5-C8-C11-Cl12 53°  4.74
4          C1-Si2-C5-N6 59°; C5-N6-O7-H28 -179°; Si2-C5-C8-C9 175°; C5-C8-C9-F10 -71°; C5-C8-C11-Cl12 -61°  11.78
5          C1-Si2-C5-N6 175°; C5-N6-O7-H28 179°; Si2-C5-C8-C9 65°; C5-C8-C9-F10 61°; C5-C8-C11-Cl12 72°     11.98

## C[Si](C)(C)/C(=N\OCN)n1c(F)nnc1S(N)(=O)=O

conformer  shape                                                                                                                           ΔE (kJ/mol)
1          C1-Si2-C5-N6 53°; C5-N6-O7-C8 -167°; N6-O7-C8-N9 68°; O7-C8-N9-H31 60°; Si2-C5-N10-C11 -70°                                     0.00
2          C1-Si2-C5-N6 73°; C5-N6-O7-C8 155°; N6-O7-C8-N9 -76°; O7-C8-N9-H31 -61°; Si2-C5-N10-C11 61°; hydrogen bond N17-H···N6 2.26 Å    8.89
3          C1-Si2-C5-N6 -171°; C5-N6-O7-C8 168°; N6-O7-C8-N9 -65°; O7-C8-N9-H31 -78°; Si2-C5-N10-C11 75°; hydrogen bond N17-H···N9 2.17 Å  11.20
4          C1-Si2-C5-N6 66°; C5-N6-O7-C8 176°; N6-O7-C8-N9 -179°; O7-C8-N9-H31 -62°; Si2-C5-N10-C11 77°                                    12.97

## C[Si](C)(C)/C(=N\c1ccccc1)[C@@H]1CCON1[Si](C)(C)C

conformer  shape                                                                            ΔE (kJ/mol)
1          C1-Si2-C5-N6 33°; C5-N6-C7-C8 78°; Si2-C5-C13-C14 78°; O16-N17-Si18-C19 60°      0.00
2          C1-Si2-C5-N6 -32°; C5-N6-C7-C8 113°; Si2-C5-C13-C14 160°; O16-N17-Si18-C19 165°  1.79
3          C1-Si2-C5-N6 -37°; C5-N6-C7-C8 108°; Si2-C5-C13-C14 60°; O16-N17-Si18-C19 -60°   7.78

## C[Si](C)(C)/C(=N/c1ccnc(C(N)=O)c1)c1ccccc1

conformer  shape                                                                                                  ΔE (kJ/mol)
1          C1-Si2-C5-N6 15°; C5-N6-C7-C8 123°; N10-C11-C12-N13 0°; C11-C12-N13-H33 179°; Si2-C5-C16-C17 -59°      0.00
2          C1-Si2-C5-N6 -27°; C5-N6-C7-C8 -124°; N10-C11-C12-N13 0°; C11-C12-N13-H33 -180°; Si2-C5-C16-C17 -124°  0.03
3          C1-Si2-C5-N6 -97°; C5-N6-C7-C8 -65°; N10-C11-C12-N13 -1°; C11-C12-N13-H33 0°; Si2-C5-C16-C17 123°      0.17
4          C1-Si2-C5-N6 174°; C5-N6-C7-C8 66°; N10-C11-C12-N13 1°; C11-C12-N13-H33 180°; Si2-C5-C16-C17 59°       1.66

## C[Si](C)(C)/C(=N\c1ccnc(C(N)=O)c1)c1ccccc1

conformer  shape                                                                                               ΔE (kJ/mol)
1          C1-Si2-C5-N6 -95°; C5-N6-C7-C8 -122°; N10-C11-C12-N13 -5°; C11-C12-N13-H33 3°; Si2-C5-C16-C17 139°  0.00
2          C1-Si2-C5-N6 28°; C5-N6-C7-C8 75°; N10-C11-C12-N13 1°; C11-C12-N13-H33 180°; Si2-C5-C16-C17 141°    3.08

## C[Si](C)(C)C(=O)/C(=C/c1nc[nH]n1)[C@@H]1CNSC1

conformer  shape                                                                                                     ΔE (kJ/mol)
1          C1-Si2-C5-O6 116°; Si2-C5-C7-C8 2°; C7-C8-C9-N10 -4°; C5-C7-C14-C15 53°; hydrogen bond N16-H···O6 2.26 Å  0.00
2          C1-Si2-C5-O6 -115°; Si2-C5-C7-C8 -5°; C7-C8-C9-N10 3°; C5-C7-C14-C15 65°                                  7.85
3          C1-Si2-C5-O6 117°; Si2-C5-C7-C8 54°; C7-C8-C9-N10 11°; C5-C7-C14-C15 95°                                  21.21
4          C1-Si2-C5-O6 90°; Si2-C5-C7-C8 37°; C7-C8-C9-N10 -170°; C5-C7-C14-C15 95°                                 21.28